## Bond strengths (calculated, gas phase, 298.15 K, from a machine-learned potential, ±0.6 kcal/mol)

### C#CCOC(=O)c1cccc(N)c1

bond: radicals formed | bond dissociation enthalpy (kcal/mol)
C-C: [C]#C + [CH2]OC(=O)c1cccc(N)c1 | 120.8
C-O: C#C[CH2] + Nc1cccc(C([O])=O)c1 | 74.3
C-O: C#CC[O] + Nc1cccc([C]=O)c1 | 100.3
C-C: C#CCO[C]=O + Nc1c[c]ccc1 | 108.4
C-N: C#CCOC(=O)c1c[c]ccc1 + amino radical ([NH2]) | 104.7
C-H: [C]#CCOC(=O)c1cccc(N)c1 + hydrogen atom ([H]) | 133.7
C-H: C#C[CH]OC(=O)c1cccc(N)c1 + hydrogen atom ([H]) | 87.2
C-H: C#CCOC(=O)c1[c]ccc(N)c1 + hydrogen atom ([H]) | 114.9
C-H: C#CCOC(=O)c1c[c]cc(N)c1 + hydrogen atom ([H]) | 112.8
C-H: C#CCOC(=O)c1cc[c]c(N)c1 + hydrogen atom ([H]) | 113.3
N-H: C#CCOC(=O)c1cccc([NH])c1 + hydrogen atom ([H]) | 91.9
C-H: C#CCOC(=O)c1[c]c(N)ccc1 + hydrogen atom ([H]) | 114.5

### C#CCOC(=O)c1cccc(NC(C)=O)c1

C-C: [C]#C + [CH2]OC(=O)c1cccc(NC(C)=O)c1 | 120.9
C-O: C#C[CH2] + CC(=O)Nc1cccc(C([O])=O)c1 | 74.9
C-O: C#CC[O] + CC(=O)Nc1cccc([C]=O)c1 | 100.7
C-C: C#CCO[C]=O + CC(=O)Nc1c[c]ccc1 | 108.6
C-N: C#CCOC(=O)c1c[c]ccc1 + CC([NH])=O | 110.2
C-N: C#CCOC(=O)c1cccc([NH])c1 + acetyl radical (C[C]=O) | 83.9
C-C: C#CCOC(=O)c1cccc(N[C]=O)c1 + methyl radical ([CH3]) | 88.3
C-H: [C]#CCOC(=O)c1cccc(NC(C)=O)c1 + hydrogen atom ([H]) | 133.8
C-H: C#C[CH]OC(=O)c1cccc(NC(C)=O)c1 + hydrogen atom ([H]) | 87.3
C-H: C#CCOC(=O)c1[c]ccc(NC(C)=O)c1 + hydrogen atom ([H]) | 114.7
C-H: C#CCOC(=O)c1c[c]cc(NC(C)=O)c1 + hydrogen atom ([H]) | 112.9
C-H: C#CCOC(=O)c1cc[c]c(NC(C)=O)c1 + hydrogen atom ([H]) | 113.4
N-H: C#CCOC(=O)c1cccc([N]C(C)=O)c1 + hydrogen atom ([H]) | 97.6
C-H: C#CCOC(=O)c1cccc(NC([CH2])=O)c1 + hydrogen atom ([H]) | 97.9
C-H: C#CCOC(=O)c1[c]c(NC(C)=O)ccc1 + hydrogen atom ([H]) | 115.2

### C#CCOC(=O)c1cccc(O)c1

C-C: [C]#C + [CH2]OC(=O)c1cccc(O)c1 | 120.9
C-O: C#C[CH2] + [O]C(=O)c1cccc(O)c1 | 74.9
C-O: C#CC[O] + O=[C]c1cccc(O)c1 | 100.5
C-C: C#CCO[C]=O + Oc1c[c]ccc1 | 108.5
C-O: C#CCOC(=O)c1c[c]ccc1 + hydroxyl radical ([OH]) | 111.9
C-H: [C]#CCOC(=O)c1cccc(O)c1 + hydrogen atom ([H]) | 133.8
C-H: C#C[CH]OC(=O)c1cccc(O)c1 + hydrogen atom ([H]) | 87.3
C-H: C#CCOC(=O)c1[c]ccc(O)c1 + hydrogen atom ([H]) | 115.0
C-H: C#CCOC(=O)c1c[c]cc(O)c1 + hydrogen atom ([H]) | 113.1
C-H: C#CCOC(=O)c1cc[c]c(O)c1 + hydrogen atom ([H]) | 113.9
O-H: C#CCOC(=O)c1cccc([O])c1 + hydrogen atom ([H]) | 89.2
C-H: C#CCOC(=O)c1[c]c(O)ccc1 + hydrogen atom ([H]) | 114.7

### C#CCOC(=O)c1cccc(OC(C)=O)c1

C-C: [C]#C + [CH2]OC(=O)c1cccc(OC(C)=O)c1 | 121.0
C-O: C#C[CH2] + CC(=O)Oc1cccc(C([O])=O)c1 | 74.9
C-O: C#CC[O] + CC(=O)Oc1cccc([C]=O)c1 | 100.7
C-C: C#CCO[C]=O + CC(=O)Oc1c[c]ccc1 | 108.3
C-O: C#CCOC(=O)c1c[c]ccc1 + CC([O])=O | 100.0
C-O: C#CCOC(=O)c1cccc([O])c1 + acetyl radical (C[C]=O) | 77.3
C-C: C#CCOC(=O)c1cccc(O[C]=O)c1 + methyl radical ([CH3]) | 94.4
C-H: [C]#CCOC(=O)c1cccc(OC(C)=O)c1 + hydrogen atom ([H]) | 133.8
C-H: C#C[CH]OC(=O)c1cccc(OC(C)=O)c1 + hydrogen atom ([H]) | 87.4
C-H: C#CCOC(=O)c1[c]ccc(OC(C)=O)c1 + hydrogen atom ([H]) | 114.6
C-H: C#CCOC(=O)c1c[c]cc(OC(C)=O)c1 + hydrogen atom ([H]) | 113.2
C-H: C#CCOC(=O)c1cc[c]c(OC(C)=O)c1 + hydrogen atom ([H]) | 113.7
C-H: C#CCOC(=O)c1cccc(OC([CH2])=O)c1 + hydrogen atom ([H]) | 98.5
C-H: C#CCOC(=O)c1[c]c(OC(C)=O)ccc1 + hydrogen atom ([H]) | 115.2

### C#CCOC(=O)c1cccc(OC)c1

C-C: [C]#C + [CH2]OC(=O)c1cccc(OC)c1 | 120.9
C-O: C#C[CH2] + COc1cccc(C([O])=O)c1 | 74.6
C-O: C#CC[O] + COc1cccc([C]=O)c1 | 100.4
C-C: C#CCO[C]=O + COc1c[c]ccc1 | 108.5
C-O: C#CCOC(=O)c1c[c]ccc1 + methoxy radical (C[O]) | 102.5
C-O: C#CCOC(=O)c1cccc([O])c1 + methyl radical ([CH3]) | 66.9
C-H: [C]#CCOC(=O)c1cccc(OC)c1 + hydrogen atom ([H]) | 133.8
C-H: C#C[CH]OC(=O)c1cccc(OC)c1 + hydrogen atom ([H]) | 87.3
C-H: C#CCOC(=O)c1[c]ccc(OC)c1 + hydrogen atom ([H]) | 114.9
C-H: C#CCOC(=O)c1c[c]cc(OC)c1 + hydrogen atom ([H]) | 113.0
C-H: C#CCOC(=O)c1cc[c]c(OC)c1 + hydrogen atom ([H]) | 113.4
C-H: C#CCOC(=O)c1cccc(O[CH2])c1 + hydrogen atom ([H]) | 98.2
C-H: C#CCOC(=O)c1[c]c(OC)ccc1 + hydrogen atom ([H]) | 114.0

### C#CCOC(=O)c1cccc(S(C)(=O)=O)c1

C-C: [C]#C + [CH2]OC(=O)c1cccc(S(C)(=O)=O)c1 | 121.0
C-O: C#C[CH2] + CS(=O)(=O)c1cccc(C([O])=O)c1 | 75.8
C-O: C#CC[O] + CS(=O)(=O)c1cccc([C]=O)c1 | 101.2
C-C: C#CCO[C]=O + CS(=O)(=O)c1c[c]ccc1 | 107.9
C-S: C#CCOC(=O)c1c[c]ccc1 + C[S](=O)=O | 82.3
C-S: C#CCOC(=O)c1cccc([S](=O)=O)c1 + methyl radical ([CH3]) | 72.0
C-H: [C]#CCOC(=O)c1cccc(S(C)(=O)=O)c1 + hydrogen atom ([H]) | 134.0
C-H: C#C[CH]OC(=O)c1cccc(S(C)(=O)=O)c1 + hydrogen atom ([H]) | 87.6
C-H: C#CCOC(=O)c1[c]ccc(S(C)(=O)=O)c1 + hydrogen atom ([H]) | 114.5
C-H: C#CCOC(=O)c1c[c]cc(S(C)(=O)=O)c1 + hydrogen atom ([H]) | 113.6
C-H: C#CCOC(=O)c1cc[c]c(S(C)(=O)=O)c1 + hydrogen atom ([H]) | 114.7
C-H: C#CCOC(=O)c1cccc(S([CH2])(=O)=O)c1 + hydrogen atom ([H]) | 104.4
C-H: C#CCOC(=O)c1[c]c(S(C)(=O)=O)ccc1 + hydrogen atom ([H]) | 115.4

### C#CCOC(=O)c1cccc(SC)c1

C-C: [C]#C + [CH2]OC(=O)c1cccc(SC)c1 | 120.9
C-O: C#C[CH2] + CSc1cccc(C([O])=O)c1 | 74.7
C-O: C#CC[O] + CSc1cccc([C]=O)c1 | 100.5
C-C: C#CCO[C]=O + CSc1c[c]ccc1 | 108.4
C-S: C#CCOC(=O)c1c[c]ccc1 + C[S] | 86.9
C-S: C#CCOC(=O)c1cccc([S])c1 + methyl radical ([CH3]) | 68.5
C-H: [C]#CCOC(=O)c1cccc(SC)c1 + hydrogen atom ([H]) | 133.8
C-H: C#C[CH]OC(=O)c1cccc(SC)c1 + hydrogen atom ([H]) | 87.3
C-H: C#CCOC(=O)c1[c]ccc(SC)c1 + hydrogen atom ([H]) | 114.6
C-H: C#CCOC(=O)c1c[c]cc(SC)c1 + hydrogen atom ([H]) | 113.0
C-H: C#CCOC(=O)c1cc[c]c(SC)c1 + hydrogen atom ([H]) | 113.4
C-H: C#CCOC(=O)c1cccc(S[CH2])c1 + hydrogen atom ([H]) | 94.5
C-H: C#CCOC(=O)c1[c]c(SC)ccc1 + hydrogen atom ([H]) | 113.3

### C#CCOC(=O)c1cccc([N+](=O)[O-])c1

C-C: [C]#C + [CH2]OC(=O)c1cccc([N+](=O)[O-])c1 | 121.0
C-O: C#C[CH2] + [O]C(=O)c1cccc([N+](=O)[O-])c1 | 76.0
C-O: C#CC[O] + O=[C]c1cccc([N+](=O)[O-])c1 | 101.3
C-C: C#CCO[C]=O + O=[N+]([O-])c1c[c]ccc1 | 107.9
C-H: [C]#CCOC(=O)c1cccc([N+](=O)[O-])c1 + hydrogen atom ([H]) | 134.0
C-H: C#C[CH]OC(=O)c1cccc([N+](=O)[O-])c1 + hydrogen atom ([H]) | 87.7
C-H: C#CCOC(=O)c1[c]ccc([N+](=O)[O-])c1 + hydrogen atom ([H]) | 114.8
C-H: C#CCOC(=O)c1c[c]cc([N+](=O)[O-])c1 + hydrogen atom ([H]) | 113.9
C-H: C#CCOC(=O)c1cc[c]c([N+](=O)[O-])c1 + hydrogen atom ([H]) | 115.7
C-H: C#CCOC(=O)c1[c]c([N+](=O)[O-])ccc1 + hydrogen atom ([H]) | 116.9
C-N: C#CCOC(=O)c1c[c]ccc1 + O=[N+][O-] | 72.7